Calculated conformers of C[C@H](Cc1cnn(CC(=O)N[C@H]2CC[C@@H]3CC[C@H]32)n1)CC(F)F (gas phase, atoms numbered as in the SMILES, hydrogens last, ±0.1 kcal/mol)

conformer	shape	energy above the lowest (kcal/mol)
1	C1-C2-C3-C4 174°; C2-C3-C4-C5 -70°; N6-N7-C8-C9 102°; N7-C8-C9-O10 -163°; C8-C9-N11-C12 175°; hydrogen bond N11-H···N19 2.28 Å	0.00
2	C1-C2-C3-C4 57°; C2-C3-C4-C5 57°; N6-N7-C8-C9 -83°; N7-C8-C9-O10 -167°; C8-C9-N11-C12 176°	0.88
3	C1-C2-C3-C4 -66°; C2-C3-C4-C5 -92°; N6-N7-C8-C9 -73°; N7-C8-C9-O10 -166°; C8-C9-N11-C12 174°; hydrogen bond N11-H···N6 2.24 Å	1.10
4	C1-C2-C3-C4 171°; C2-C3-C4-C5 119°; N6-N7-C8-C9 81°; N7-C8-C9-O10 148°; C8-C9-N11-C12 177°; hydrogen bond N11-H···N6 2.26 Å	1.28
5	C1-C2-C3-C4 61°; C2-C3-C4-C5 74°; N6-N7-C8-C9 -82°; N7-C8-C9-O10 -165°; C8-C9-N11-C12 176°	2.02